Bond lengths and angles of C[Si](C)(C)C(=C=O)CO (calculated, isolated molecules, atoms numbered as in the SMILES, hydrogens last)

bond: length (Å)
C1-Si2: 1.865
Si2-C3: 1.864
Si2-C4: 1.865
Si2-C5: 1.869
C5=C6: 1.311
C6=O7: 1.164
C5-C8: 1.514
C8-O9: 1.420

angle: value (degrees)
C1-Si2-C3: 109.6
C1-Si2-C4: 111.3
C1-Si2-C5: 107.3
C3-Si2-C4: 110.3
C3-Si2-C5: 110.3
C4-Si2-C5: 108.0
Si2-C5-C6: 117.5
Si2-C5-C8: 122.4
C6-C5-C8: 120.1
C5-C6-O7: 177.8
C5-C8-O9: 112.5